# Enthalpies of homolysis, calculated (isolated molecules, 298.15 K, machine-learned potential, ±0.5 kcal/mol)

## O=COC(F)(F)F

bond: radicals formed | enthalpy of homolysis (kcal/mol)
C-O: formyl radical, [CH]=O + [O]C(F)(F)F | 102.3
C-O: [O]C=O + F[C](F)F | 100.2
C-F: O=CO[C](F)F + fluorine atom, [F] | 127.1
C-H: O=[C]OC(F)(F)F + hydrogen atom, [H] | 98.5

## C#CC1CCN(C#N)CC1

C-C: [C]#C + N#CN1CC[CH]CC1 | 123.9
C-N: C#CC1CC[N]CC1 + [C]#N | 110.8
C-H: [C]#CC1CCN(C#N)CC1 + hydrogen atom, [H] | 133.5
C-H: C#C[C]1CCN(C#N)CC1 + hydrogen atom, [H] | 87.4
C-H: C#CC1[CH]CN(C#N)CC1 + hydrogen atom, [H] | 101.8
C-H: C#CC1C[CH]N(C#N)CC1 + hydrogen atom, [H] | 94.7

## Nc1cccnc1C(=O)O

C-N: amino radical, [NH2] + O=C(O)c1[c]cccn1 | 112.0
C-C: Nc1[c]nccc1 + O=[C]O | 106.8
C-O: Nc1cccnc1[C]=O + hydroxyl radical, [OH] | 114.1
N-H: [NH]c1cccnc1C(=O)O + hydrogen atom, [H] | 97.5
C-H: Nc1[c]ccnc1C(=O)O + hydrogen atom, [H] | 113.3
C-H: Nc1c[c]cnc1C(=O)O + hydrogen atom, [H] | 113.4
C-H: Nc1cc[c]nc1C(=O)O + hydrogen atom, [H] | 109.8
O-H: Nc1cccnc1C([O])=O + hydrogen atom, [H] | 114.6

## N#CCNS(=O)(=O)c1cccc(F)c1

C-C: [C]#N + [CH2]NS(=O)(=O)c1cccc(F)c1 | 111.7
C-N: [CH2]C#N + [NH]S(=O)(=O)c1cccc(F)c1 | 78.7
N-S: N#CC[NH] + O=[S](=O)c1cccc(F)c1 | 74.1
C-S: N#CCN[S](=O)=O + Fc1c[c]ccc1 | 85.8
C-F: N#CCNS(=O)(=O)c1c[c]ccc1 + fluorine atom, [F] | 126.1
C-H: N#C[CH]NS(=O)(=O)c1cccc(F)c1 + hydrogen atom, [H] | 87.1
N-H: N#CC[N]S(=O)(=O)c1cccc(F)c1 + hydrogen atom, [H] | 103.3
C-H: N#CCNS(=O)(=O)c1[c]ccc(F)c1 + hydrogen atom, [H] | 115.2
C-H: N#CCNS(=O)(=O)c1c[c]cc(F)c1 + hydrogen atom, [H] | 113.7
C-H: N#CCNS(=O)(=O)c1cc[c]c(F)c1 + hydrogen atom, [H] | 115.8
C-H: N#CCNS(=O)(=O)c1[c]c(F)ccc1 + hydrogen atom, [H] | 117.2